**Computed proton affinities (gas phase, 298.15 K, ±0.5 kcal/mol)**

CC(C)(C)C1CCCC(Cl)O1:

| ion formed | atom | proton affinity (kcal/mol) |
| --- | --- | --- |
| CC(C)(C)C1CCCC(Cl)[OH+]1 | O | 196.1 |

CC1CCCC(C(C)(C)C)N1:

| ion formed | atom | proton affinity (kcal/mol) |
| --- | --- | --- |
| CC1CCCC(C(C)(C)C)[NH2+]1 | N | 234.5 |

C=CC(=C)N(C)C:

| ion formed | atom | proton affinity (kcal/mol) |
| --- | --- | --- |
| C=CC(=C)[NH+](C)C | N | 222.4 |